Calculated proton affinities (isolated molecules, 298.15 K, from a machine-learned potential, ±0.4 kcal/mol)

**OOCCC1CC1**

ion formed: atom | proton affinity (kcal/mol)
O[OH+]CCC1CC1: O | 189.2
[OH2+]OCCC1CC1: O | 186.2

**OOCCCCl**

O[OH+]CCCCl: O | 186.6
[OH2+]OCCCCl: O | 182.8